## Electron affinities of radicals (computed, isolated molecules, 298.15 K, ±2 kJ/mol)

radical: anion, electron affinity (kJ/mol)
- c1ccc(OCC2NCCC3CCCC[N]CC32)nc1: c1ccc(OCC2NCCC3CCCC[N-]CC32)nc1, 75
- [NH]Cc1nc[nH]n1: [NH-]Cc1nc[nH]n1, 76
- c1ccc(OCC2[N]CCC3CCCCNCC32)nc1: c1ccc(OCC2[N-]CCC3CCCCNCC32)nc1, 104
- CON1CC[C](C(C)=O)C1: CON1CC[C-](C(C)=O)C1, 160
- C=C[C](OC=CSC)C(N)=O: C=C[C-](OC=CSC)C(N)=O, 181
- [CH2]C(=O)c1cc(C=C)[nH]n1: C=Cc1cc(C([CH2-])=O)n[nH]1, 181
- [CH2]C(=O)C1CCN(OC)C1: [CH2-]C(=O)C1CCN(OC)C1, 199
- O=C[CH]Oc1cccc(-c2ccccc2)c1: O=C[CH-]Oc1cccc(-c2ccccc2)c1, 200
- [CH2]C(=O)Nc1cocc1S(C)(=O)=O: [CH2-]C(=O)Nc1cocc1S(C)(=O)=O, 204
- CC1CCCC1[S]: CC1CCCC1[S-], 206
- C#CCC(O)=CC(=O)[CH]P(C)C: C#CCC(O)=CC(=O)[CH-]P(C)C, 233
- [CH2]S(=O)(=O)c1cocc1NC(C)=O: [CH2-]S(=O)(=O)c1cocc1NC(C)=O, 265
- CC(=O)[N]c1cocc1S(C)(=O)=O: CC(=O)[N-]c1cocc1S(C)(=O)=O, 306
- C#CCC([O])=CC(=O)CP(C)C: C#CCC([O-])=CC(=O)CP(C)C, 310
- C=CC(OC=CSC)C([NH])=O: C=CC(OC=CSC)C([NH-])=O, 316
- [O]C(=O)N1CCCCC1: O=C([O-])N1CCCCC1, 317
- C=CC1=CC(C(C)=O)=N[N]1: C=Cc1cc(C(C)=O)n[n-]1, 326
- NCC1=N[N]C=N1: NCc1nc[n-]n1, 328
- [C]#CCC(O)=CC(=O)CP(C)C: [C-]#CCC(O)=CC(=O)CP(C)C, 338